## Calculated effects of one substituent (gas phase, 298.15 K, machine-learned potential, ±0.02 eV)

### Bond dissociation enthalpy

substituent	molecule	product	bond dissociation enthalpy (eV)
tert-butyl	CC(CC(C)(C)C)C1CC1	[CH2]C(CC(C)(C)C)C1CC1 + [H]	4.391
benzyl	CC(CCc1ccccc1)C1CC1	[CH2]C(CCc1ccccc1)C1CC1 + [H]	4.402
dimethylamino	CC(CN(C)C)C1CC1	[CH2]C(CN(C)C)C1CC1 + [H]	4.404
amino	CC(CN)C1CC1	[CH2]C(CN)C1CC1 + [H]	4.408
H	isopropylcyclopropane, CC(C)C1CC1	[CH2]C(C)C1CC1 + [H]	4.412
isopropyl	CC(C)CC(C)C1CC1	[CH2]C(CC(C)C)C1CC1 + [H]	4.413
acetamido	CC(=O)NCC(C)C1CC1	[CH2]C(CNC(C)=O)C1CC1 + [H]	4.413
hydroxy	CC(CO)C1CC1	[CH2]C(CO)C1CC1 + [H]	4.413
methoxy	COCC(C)C1CC1	[CH2]C(COC)C1CC1 + [H]	4.417
aminomethyl	CC(CCN)C1CC1	[CH2]C(CCN)C1CC1 + [H]	4.419
methoxycarbonyl	COC(=O)CC(C)C1CC1	[CH2]C(CC(=O)OC)C1CC1 + [H]	4.420
acetyl	CC(=O)CC(C)C1CC1	[CH2]C(CC(C)=O)C1CC1 + [H]	4.422
fluoro	CC(CF)C1CC1	[CH2]C(CF)C1CC1 + [H]	4.424
chloro	CC(CCl)C1CC1	[CH2]C(CCl)C1CC1 + [H]	4.425
trifluoromethyl	CC(CC(F)(F)F)C1CC1	[CH2]C(CC(F)(F)F)C1CC1 + [H]	4.425
mercapto	CC(CS)C1CC1	[CH2]C(CS)C1CC1 + [H]	4.426
bromo	CC(CBr)C1CC1	[CH2]C(CBr)C1CC1 + [H]	4.426
carboxy	CC(CC(=O)O)C1CC1	[CH2]C(CC(=O)O)C1CC1 + [H]	4.432
cyano	CC(CC#N)C1CC1	[CH2]C(CC#N)C1CC1 + [H]	4.435
nitro	CC(C[N+](=O)[O-])C1CC1	[CH2]C(C[N+](=O)[O-])C1CC1 + [H]	4.445

substituent,molecule,product,bond dissociation enthalpy (eV)
H,CCCC=N,CCCC=[N] + [H],3.889
allyl,C=CCC(=N)CCC,C=CCC(=[N])CCC + [H],3.895
ethyl,CCCC(=N)CC,CCCC(=[N])CC + [H],3.909
propargyl,C#CCC(=N)CCC,C#CCC(=[N])CCC + [H],3.928
phenyl,CCCC(=N)c1ccccc1,CCCC(=[N])c1ccccc1 + [H],3.941
4-methylphenyl,CCCC(=N)c1ccc(C)cc1,CCCC(=[N])c1ccc(C)cc1 + [H],3.948
chloromethyl,CCCC(=N)CCl,CCCC(=[N])CCl + [H],3.956
cyanomethyl,CCCC(=N)CC#N,CCCC(=[N])CC#N + [H],3.973
methoxy,CCCC(=N)OC,CCCC(=[N])OC + [H],4.249

### Deprotonation enthalpy

substituent,molecule,product,deprotonation enthalpy (eV)
carboxy,O=C(O)CC(=O)Nc1cccc(S)c1,O=C(O)CC(=O)[N-]c1cccc(S)c1,14.237
nitro,O=C(C[N+](=O)[O-])Nc1cccc(S)c1,O=C(C[N+](=O)[O-])[N-]c1cccc(S)c1,14.392
methylsulfonyl,CS(=O)(=O)CC(=O)Nc1cccc(S)c1,CS(=O)(=O)CC(=O)[N-]c1cccc(S)c1,14.478
cyano,N#CCC(=O)Nc1cccc(S)c1,N#CCC(=O)[N-]c1cccc(S)c1,14.507
carbamoyl,NC(=O)CC(=O)Nc1cccc(S)c1,NC(=O)CC(=O)[N-]c1cccc(S)c1,14.570
hydroxymethyl,O=C(CCO)Nc1cccc(S)c1,O=C(CCO)[N-]c1cccc(S)c1,14.629
bromo,O=C(CBr)Nc1cccc(S)c1,O=C(CBr)[N-]c1cccc(S)c1,14.696
acetyl,CC(=O)CC(=O)Nc1cccc(S)c1,CC(=O)CC(=O)[N-]c1cccc(S)c1,14.705
acetoxy,CC(=O)OCC(=O)Nc1cccc(S)c1,CC(=O)OCC(=O)[N-]c1cccc(S)c1,14.719
mercapto,O=C(CS)Nc1cccc(S)c1,O=C(CS)[N-]c1cccc(S)c1,14.723
fluoro,O=C(CF)Nc1cccc(S)c1,O=C(CF)[N-]c1cccc(S)c1,14.825
phenyl,O=C(Cc1ccccc1)Nc1cccc(S)c1,O=C(Cc1ccccc1)[N-]c1cccc(S)c1,14.870
benzyl,O=C(CCc1ccccc1)Nc1cccc(S)c1,O=C(CCc1ccccc1)[N-]c1cccc(S)c1,14.870
vinyl,C=CCC(=O)Nc1cccc(S)c1,C=CCC(=O)[N-]c1cccc(S)c1,14.880
amino,NCC(=O)Nc1cccc(S)c1,NCC(=O)[N-]c1cccc(S)c1,14.909
aminomethyl,NCCC(=O)Nc1cccc(S)c1,NCCC(=O)[N-]c1cccc(S)c1,14.913
ethyl,CCCC(=O)Nc1cccc(S)c1,CCCC(=O)[N-]c1cccc(S)c1,14.922
cyclopropyl,O=C(CC1CC1)Nc1cccc(S)c1,O=C(CC1CC1)[N-]c1cccc(S)c1,14.946
H,CC(=O)Nc1cccc(S)c1,CC(=O)[N-]c1cccc(S)c1,14.950
methoxy,COCC(=O)Nc1cccc(S)c1,COCC(=O)[N-]c1cccc(S)c1,14.981